**Geometry, calculated (gas phase, Å, at the energy minimum)**

23
C8H8F6O
H 0.89 -0.38 2.55
H 0.21 1.56 -1.23
H -1.16 1.07 -0.24
C 0.25 -0.34 1.67
H 1.77 0.50 0.40
F -0.55 0.43 -3.34
F -2.29 -0.21 -2.24
F 1.30 3.02 0.55
H 0.84 -0.81 -1.58
F -0.99 -1.67 -3.16
F 1.62 2.05 2.44
C 0.21 -1.70 0.99
H 1.23 -2.00 0.72
H -0.21 -2.47 1.64
C -0.17 -0.56 -1.25
C -1.02 -0.52 -2.50
F -0.39 2.50 1.79
C 0.74 0.73 0.70
C 0.82 2.08 1.37
C -0.62 -1.65 -0.27
O -1.56 -2.37 -0.47
H -0.75 -0.07 2.02
C -0.15 0.80 -0.54
SMILES: O=C1CC[C@H](C(F)(F)F)C[C@@H]1C(F)(F)F

25
C8H15NO
H -1.03 1.65 -1.36
H -3.76 -0.18 0.08
H 0.02 0.38 -1.94
C 0.86 -0.80 1.05
N -3.54 -0.60 -0.80
H 3.47 0.01 1.51
C -2.26 -0.78 -1.21
C -0.38 0.84 -1.04
H 0.12 -1.85 -0.69
H -4.28 -0.99 -1.36
H 2.38 1.28 2.08
C 1.68 0.26 0.31
C -1.19 -0.22 -0.29
H 1.33 2.11 -0.73
H 0.34 1.89 0.70
H -0.86 -2.08 0.75
C -0.28 -1.35 0.19
C 2.79 0.80 1.18
H 2.12 -0.22 -0.57
C 0.76 1.37 -0.17
H 3.38 1.55 0.65
O -1.99 -1.35 -2.25
H 0.45 -0.35 1.96
H -1.66 0.25 0.58
H 1.51 -1.62 1.36
SMILES: C[C@@H]1CC[C@@H](C(N)=O)CC1